Conformers (calculated, isolated molecules, atoms numbered as in the SMILES, hydrogens last, from a machine-learned potential, ±0.1 kcal/mol)

**C=C[C@@H](CCO)N/C=C\[C@H]1CO1**

conformer: shape, relative energy (kcal/mol)
- 1: C1-C2-C3-C4 -130°; C2-C3-C4-C5 66°; C3-C4-C5-O6 -73°; C4-C5-O6-H21 65°; C2-C3-N7-C8 165°; hydrogen bond N7-H···O12 2.03 Å, 0.00
- 2: C1-C2-C3-C4 117°; C2-C3-C4-C5 -166°; C3-C4-C5-O6 -62°; C4-C5-O6-H21 -70°; C2-C3-N7-C8 63°; hydrogen bond N7-H···O12 2.10 Å; hydrogen bond N7-H···O6 2.15 Å, 0.29
- 3: C1-C2-C3-C4 119°; C2-C3-C4-C5 -174°; C3-C4-C5-O6 177°; C4-C5-O6-H21 176°; C2-C3-N7-C8 66°; hydrogen bond N7-H···O12 2.05 Å, 0.60
- 4: C1-C2-C3-C4 122°; C2-C3-C4-C5 -60°; C3-C4-C5-O6 -176°; C4-C5-O6-H21 -176°; C2-C3-N7-C8 64°; hydrogen bond N7-H···O12 2.06 Å, 0.73
- 5: C1-C2-C3-C4 105°; C2-C3-C4-C5 -66°; C3-C4-C5-O6 -61°; C4-C5-O6-H21 179°; C2-C3-N7-C8 163°; hydrogen bond N7-H···O12 2.05 Å, 1.26

**OCN[C@@H]1NC[C@@](S)(C(F)F)CS1**

- 1: H14-O1-C2-N3 -55°; O1-C2-N3-C4 72°; C2-N3-C4-N5 -62°; C6-C7-S8-H22 -95°; C6-C7-C9-F10 57°; N3 on C4 equatorial; S8 on C7 axial; C9 on C7 equatorial; hydrogen bond O1-H···N5 2.14 Å, 0.00
- 2: H14-O1-C2-N3 48°; O1-C2-N3-C4 -79°; C2-N3-C4-N5 33°; C6-C7-S8-H22 -96°; C6-C7-C9-F10 58°; N3 on C4 equatorial; S8 on C7 axial; C9 on C7 equatorial; hydrogen bond O1-H···N5 2.18 Å, 3.29
- 3: H14-O1-C2-N3 49°; O1-C2-N3-C4 -166°; C2-N3-C4-N5 -62°; C6-C7-S8-H22 73°; C6-C7-C9-F10 60°; N3 on C4 equatorial; S8 on C7 axial; C9 on C7 equatorial, 3.52
- 4: H14-O1-C2-N3 -54°; O1-C2-N3-C4 169°; C2-N3-C4-N5 -75°; C6-C7-S8-H22 -87°; C6-C7-C9-F10 172°; N3 on C4 equatorial; S8 on C7 axial; C9 on C7 equatorial, 4.80
- 5: H14-O1-C2-N3 49°; O1-C2-N3-C4 76°; C2-N3-C4-N5 -156°; C6-C7-S8-H22 -91°; C6-C7-C9-F10 -65°; N3 on C4 equatorial; S8 on C7 axial; C9 on C7 equatorial, 4.99

**OCN[C@@H]1NC[C@](S)(C(F)F)CS1**

- 1: H14-O1-C2-N3 80°; O1-C2-N3-C4 61°; C2-N3-C4-N5 -78°; C6-C7-S8-H22 -179°; C6-C7-C9-F10 177°; N3 on C4 equatorial; S8 on C7 equatorial; C9 on C7 axial; hydrogen bond N5-H···O1 2.21 Å, 0.00
- 2: H14-O1-C2-N3 -178°; O1-C2-N3-C4 61°; C2-N3-C4-N5 -85°; C6-C7-S8-H22 -178°; C6-C7-C9-F10 177°; N3 on C4 equatorial; S8 on C7 equatorial; C9 on C7 axial; hydrogen bond N5-H···O1 2.20 Å, 0.32
- 3: H14-O1-C2-N3 173°; O1-C2-N3-C4 -59°; C2-N3-C4-N5 74°; C6-C7-S8-H22 -62°; C6-C7-C9-F10 -179°; N3 on C4 equatorial; S8 on C7 equatorial; C9 on C7 axial; hydrogen bond N5-H···O1 2.14 Å, 0.49
- 4: H14-O1-C2-N3 -179°; O1-C2-N3-C4 61°; C2-N3-C4-N5 -85°; C6-C7-S8-H22 61°; C6-C7-C9-F10 179°; N3 on C4 equatorial; S8 on C7 equatorial; C9 on C7 axial; hydrogen bond N5-H···O1 2.21 Å, 1.61
- 5: H14-O1-C2-N3 -74°; O1-C2-N3-C4 -59°; C2-N3-C4-N5 -74°; C6-C7-S8-H22 -177°; C6-C7-C9-F10 -56°; N3 on C4 equatorial; S8 on C7 equatorial; C9 on C7 axial, 1.79

**C=C(Br)CO/C=C\O**

- 1: C1-C2-C4-O5 4°; C2-C4-O5-C6 80°; C4-O5-C6-C7 165°; C6-C7-O8-H15 -1°, 0.00
- 2: C1-C2-C4-O5 125°; C2-C4-O5-C6 -66°; C4-O5-C6-C7 135°; C6-C7-O8-H15 -5°, 0.00
- 3: C1-C2-C4-O5 -1°; C2-C4-O5-C6 173°; C4-O5-C6-C7 138°; C6-C7-O8-H15 0°, 0.58
- 4: C1-C2-C4-O5 -123°; C2-C4-O5-C6 66°; C4-O5-C6-C7 176°; C6-C7-O8-H15 1°, 0.93
- 5: C1-C2-C4-O5 121°; C2-C4-O5-C6 165°; C4-O5-C6-C7 -124°; C6-C7-O8-H15 1°, 0.98

15
C=C(Br)CO/C=C\O conformer 1, 0.00 kcal/mol
C -1.374 -0.493 1.619
C -1.182 -1.333 0.612
Br -1.719 -3.146 0.724
C -0.560 -1.011 -0.717
O -0.100 0.320 -0.784
C 1.121 0.531 -0.179
C 1.773 1.660 -0.450
O 1.313 2.608 -1.308
H -1.059 0.535 1.514
H -1.837 -0.810 2.540
H -1.306 -1.127 -1.502
H 0.253 -1.713 -0.921
H 1.484 -0.212 0.514
H 2.718 1.899 0.006
H 0.476 2.291 -1.666

15
C=C(Br)CO/C=C\O conformer 2, 0.00 kcal/mol
C 0.075 -1.979 -1.344
C 0.016 -0.653 -1.323
Br 1.437 0.386 -2.018
C -1.132 0.146 -0.786
O -0.743 1.076 0.207
C -0.279 0.488 1.365
C 0.826 0.969 1.932
O 1.574 1.969 1.406
H 0.910 -2.513 -1.768
H -0.743 -2.549 -0.923
H -1.877 -0.550 -0.387
H -1.585 0.738 -1.579
H -0.864 -0.312 1.796
H 1.190 0.600 2.877
H 1.196 2.184 0.545

15
C=C(Br)CO/C=C\O conformer 3, 0.58 kcal/mol
C 0.179 -0.768 -2.382
C -0.754 0.015 -1.859
Br -2.256 0.567 -2.869
C -0.780 0.570 -0.472
O 0.355 0.110 0.237
C 0.485 0.703 1.474
C 0.842 -0.048 2.514
O 1.038 -1.390 2.447
H 0.116 -1.117 -3.400
H 1.023 -1.054 -1.772
H -0.779 1.664 -0.520
H -1.698 0.259 0.036
H 0.345 1.772 1.539
H 1.020 0.373 3.489
H 0.865 -1.656 1.537

15
C=C(Br)CO/C=C\O conformer 4, 0.93 kcal/mol
C 1.586 1.288 1.601
C 0.433 0.634 1.517
Br -1.177 1.431 2.104
C 0.283 -0.759 0.985
O -0.632 -0.848 -0.088
C -0.240 -0.188 -1.231
C -1.008 -0.293 -2.314
O -2.157 -1.019 -2.354
H 2.490 0.812 1.246
H 1.656 2.280 2.019
H -0.113 -1.415 1.758
H 1.269 -1.121 0.679
H 0.660 0.405 -1.202
H -0.765 0.200 -3.239
H -2.285 -1.404 -1.481

**CN(C)[C@@H](CN)c1ccccc1**

- 1: C1-N2-C4-C5 176°; N2-C4-C5-N6 177°; C4-C5-N6-H22 174°; N2-C4-C7-C8 133°, 0.00
- 2: C1-N2-C4-C5 164°; N2-C4-C5-N6 -55°; C4-C5-N6-H22 -71°; N2-C4-C7-C8 98°, 0.45
- 3: C1-N2-C4-C5 167°; N2-C4-C5-N6 55°; C4-C5-N6-H22 57°; N2-C4-C7-C8 148°, 0.96
- 4: C1-N2-C4-C5 165°; N2-C4-C5-N6 -172°; C4-C5-N6-H22 -58°; N2-C4-C7-C8 97°, 1.16
- 5: C1-N2-C4-C5 174°; N2-C4-C5-N6 -90°; C4-C5-N6-H22 -67°; N2-C4-C7-C8 134°, 2.37

**C[P@@](CNO)N[C@@]1(Cl)O[C@@]1(NN)[C@@H](N[C@H]1CCOC1)[Si](C)(C)C**

- 1: C1-P2-C3-N4 35°; P2-C3-N4-O5 54°; C3-N4-O5-H30 126°; C1-P2-N6-C7 88°; P2-N6-C7-Cl8 -129°; hydrogen bond N6-H···O5 2.10 Å, 0.00
- 2: C1-P2-C3-N4 -90°; P2-C3-N4-O5 -80°; C3-N4-O5-H30 112°; C1-P2-N6-C7 -24°; P2-N6-C7-Cl8 -60°; hydrogen bond N6-H···N14 2.06 Å, 0.95
- 3: C1-P2-C3-N4 179°; P2-C3-N4-O5 172°; C3-N4-O5-H30 130°; C1-P2-N6-C7 112°; P2-N6-C7-Cl8 -91°; hydrogen bond N6-H···O18 2.02 Å, 1.99
- 4: C1-P2-C3-N4 58°; P2-C3-N4-O5 -93°; C3-N4-O5-H30 130°; C1-P2-N6-C7 82°; P2-N6-C7-Cl8 -131°, 2.91
- 5: C1-P2-C3-N4 74°; P2-C3-N4-O5 108°; C3-N4-O5-H30 -87°; C1-P2-N6-C7 104°; P2-N6-C7-Cl8 -55°; hydrogen bond O5-H···N14 1.89 Å; hydrogen bond N14-H···O9 2.12 Å, 7.06